Conformers of O=C(C[C@@H]1CC[C@@H](C(F)F)S1)c1nnsn1 (computed, gas phase, atoms numbered as in the SMILES, hydrogens last, ±0.1 kcal/mol)

conformer: shape | ΔE (kcal/mol)
1: O1-C2-C3-C4 -5°; C2-C3-C4-C5 -70°; C6-C7-C8-F9 -178°; O1-C2-C12-N13 -179° | 0.00
2: O1-C2-C3-C4 -4°; C2-C3-C4-C5 -73°; C6-C7-C8-F9 48°; O1-C2-C12-N13 -179° | 0.73
3: O1-C2-C3-C4 -2°; C2-C3-C4-C5 -74°; C6-C7-C8-F9 -62°; O1-C2-C12-N13 2° | 0.78
4: O1-C2-C3-C4 98°; C2-C3-C4-C5 -67°; C6-C7-C8-F9 -63°; O1-C2-C12-N13 -179° | 0.92
5: O1-C2-C3-C4 -5°; C2-C3-C4-C5 -70°; C6-C7-C8-F9 54°; O1-C2-C12-N13 -179° | 0.99